**Computed bond strengths (gas phase, 298.15 K, from a machine-learned potential, ±0.6 kcal/mol)**

COC(=O)c1ccc2cccc(C(N)=O)c2c1

{"bond": "C-O", "radicals_formed": "methyl radical, [CH3] + NC(=O)c1cccc2ccc(C([O])=O)cc12", "bond_dissociation_enthalpy_kcal_per_mol": 87.8}
{"bond": "C-N", "radicals_formed": "COC(=O)c1ccc2cccc([C]=O)c2c1 + amino radical, [NH2]", "bond_dissociation_enthalpy_kcal_per_mol": 96.9}
{"bond": "C-C", "radicals_formed": "COC(=O)c1ccc2ccc[c]c2c1 + N[C]=O", "bond_dissociation_enthalpy_kcal_per_mol": 99.0}
{"bond": "C-H", "radicals_formed": "[CH2]OC(=O)c1ccc2cccc(C(N)=O)c2c1 + hydrogen atom, [H]", "bond_dissociation_enthalpy_kcal_per_mol": 100.1}
{"bond": "C-O", "radicals_formed": "methoxy radical, C[O] + NC(=O)c1cccc2ccc([C]=O)cc12", "bond_dissociation_enthalpy_kcal_per_mol": 100.4}
{"bond": "C-C", "radicals_formed": "CO[C]=O + NC(=O)c1cccc2cc[c]cc12", "bond_dissociation_enthalpy_kcal_per_mol": 107.8}
{"bond": "N-H", "radicals_formed": "COC(=O)c1ccc2cccc(C([NH])=O)c2c1 + hydrogen atom, [H]", "bond_dissociation_enthalpy_kcal_per_mol": 110.8}
{"bond": "C-H", "radicals_formed": "COC(=O)c1[c]c2c(C(N)=O)cccc2cc1 + hydrogen atom, [H]", "bond_dissociation_enthalpy_kcal_per_mol": 111.2}
{"bond": "C-H", "radicals_formed": "COC(=O)c1ccc2cc[c]c(C(N)=O)c2c1 + hydrogen atom, [H]", "bond_dissociation_enthalpy_kcal_per_mol": 111.6}
{"bond": "C-H", "radicals_formed": "COC(=O)c1ccc2c[c]cc(C(N)=O)c2c1 + hydrogen atom, [H]", "bond_dissociation_enthalpy_kcal_per_mol": 113.0}
{"bond": "C-H", "radicals_formed": "COC(=O)c1ccc2[c]ccc(C(N)=O)c2c1 + hydrogen atom, [H]", "bond_dissociation_enthalpy_kcal_per_mol": 113.3}
{"bond": "C-H", "radicals_formed": "COC(=O)c1c[c]c2cccc(C(N)=O)c2c1 + hydrogen atom, [H]", "bond_dissociation_enthalpy_kcal_per_mol": 113.3}
{"bond": "C-H", "radicals_formed": "COC(=O)c1[c]cc2cccc(C(N)=O)c2c1 + hydrogen atom, [H]", "bond_dissociation_enthalpy_kcal_per_mol": 114.5}

CC(=O)Nc1ccc2nc(CO)[nH]c2c1

{"bond": "C-H", "radicals_formed": "CC(=O)Nc1ccc2nc([CH]O)[nH]c2c1 + hydrogen atom, [H]", "bond_dissociation_enthalpy_kcal_per_mol": 81.1}
{"bond": "C-O", "radicals_formed": "[CH2]c1nc2ccc(NC(C)=O)cc2[nH]1 + hydroxyl radical, [OH]", "bond_dissociation_enthalpy_kcal_per_mol": 81.6}
{"bond": "C-N", "radicals_formed": "acetyl radical, C[C]=O + [NH]c1ccc2nc(CO)[nH]c2c1", "bond_dissociation_enthalpy_kcal_per_mol": 81.8}
{"bond": "C-C", "radicals_formed": "methyl radical, [CH3] + O=[C]Nc1ccc2nc(CO)[nH]c2c1", "bond_dissociation_enthalpy_kcal_per_mol": 87.9}
{"bond": "N-H", "radicals_formed": "CC(=O)[N]c1ccc2nc(CO)[nH]c2c1 + hydrogen atom, [H]", "bond_dissociation_enthalpy_kcal_per_mol": 94.4}
{"bond": "N-H", "radicals_formed": "CC(=O)Nc1ccc2c(c1)[N]C(CO)=N2 + hydrogen atom, [H]", "bond_dissociation_enthalpy_kcal_per_mol": 95.8}
{"bond": "C-H", "radicals_formed": "[CH2]C(=O)Nc1ccc2nc(CO)[nH]c2c1 + hydrogen atom, [H]", "bond_dissociation_enthalpy_kcal_per_mol": 97.7}
{"bond": "O-H", "radicals_formed": "CC(=O)Nc1ccc2nc(C[O])[nH]c2c1 + hydrogen atom, [H]", "bond_dissociation_enthalpy_kcal_per_mol": 105.0}
{"bond": "C-C", "radicals_formed": "CC(=O)Nc1ccc2n[c][nH]c2c1 + [CH2]O", "bond_dissociation_enthalpy_kcal_per_mol": 105.7}
{"bond": "C-N", "radicals_formed": "CC([NH])=O + OCc1nc2cc[c]cc2[nH]1", "bond_dissociation_enthalpy_kcal_per_mol": 110.4}
{"bond": "C-H", "radicals_formed": "CC(=O)Nc1[c]cc2nc(CO)[nH]c2c1 + hydrogen atom, [H]", "bond_dissociation_enthalpy_kcal_per_mol": 113.1}
{"bond": "C-H", "radicals_formed": "CC(=O)Nc1[c]c2[nH]c(CO)nc2cc1 + hydrogen atom, [H]", "bond_dissociation_enthalpy_kcal_per_mol": 114.1}
{"bond": "C-H", "radicals_formed": "CC(=O)Nc1c[c]c2nc(CO)[nH]c2c1 + hydrogen atom, [H]", "bond_dissociation_enthalpy_kcal_per_mol": 114.4}